# Computed enthalpies of isomers (isolated molecules, 298.15 K)

## C12H8F3NO (±0.3 kcal/mol)

isomer,enthalpy above the lowest of these (kcal/mol)
FC(F)(F)O/C=C/c1ccnc2ccccc12,0.0
FC(F)(F)O/C=C\c1ccnc2ccccc12,0.4

## C10H22OP2 (±0.2 kcal/mol)

isomer,enthalpy above the lowest of these (kcal/mol)
CP(C)[C@H]1CCCCO[C@@H]1P(C)C,0.0
CP(C)[C@H]1CCCCO[C@H]1P(C)C,2.1

## C9H11F3O (±0.2 kcal/mol)

isomer,enthalpy above the lowest of these (kcal/mol)
COC[C@@H]1C=C[C@H](C(F)(F)F)C=C1,0.0
COC[C@@H]1C=C[C@@H](C(F)(F)F)C=C1,0.2

## C9H10N2O5S (±0.7 kcal/mol)

isomer,enthalpy above the lowest of these (kcal/mol)
C=C(Cc1sc(CO)cc1/C(O)=N/O)[N+](=O)[O-],49.4
COC(=O)[C@H]1C[C@@]2(OCc3csnn3)O[C@H]2O1,0.0

## C7H15NO3Si (±0.2 kcal/mol)

isomer,enthalpy above the lowest of these (kcal/mol)
COC(=O)/C(C[Si](C)(C)C)=N/O,0.0
COC(=O)/C(C[Si](C)(C)C)=N\O,4.5

## C12H22N2O2S (±0.7 kcal/mol)

isomer,enthalpy above the lowest of these (kcal/mol)
CO[C@H]1[C@H](C(N)=O)C[C@@H]2NCCC[C@@]2(C)[C@H]1S,0.0
C[C@H](S)[C@@]1(N(C)C)CCC[C@@H](C#CNO)CO1,112.4
C1CS[C@]2(CO[C@H]3CCOC3)CNCN[C@@H]2C1,32.4

## C10H18O3S2 (±0.2 kcal/mol)

isomer,enthalpy above the lowest of these (kcal/mol)
CO[C@H]1[C@H]2CCC[C@@H]2SC[C@@H]1S(C)(=O)=O,3.4
CO[C@H]1[C@H]2CCC[C@H]2SC[C@H]1S(C)(=O)=O,2.4
CO[C@H]1[C@@H]2CCC[C@H]2SC[C@@H]1S(C)(=O)=O,0.0
CO[C@H]1[C@H]2CCC[C@@H]2SC[C@H]1S(C)(=O)=O,0.5

## C5H4O4S (±0.5 kcal/mol)

isomer,enthalpy above the lowest of these (kcal/mol)
C[S@](=O)C1=CC(=O)OC1=O,0.0
C#CC(=O)C(=O)S(C)(=O)=O,55.9